Effects of one substituent, calculated (isolated molecules, 298.15 K, ±0.5 kcal/mol)

Bond dissociation enthalpy

{"substituent": "4-cyanophenyl", "molecule": "CC(=O)CC(CO)c1ccc(C#N)cc1", "product": "[CH2]C(CC(C)=O)c1ccc(C#N)cc1 + [OH]", "bond_dissociation_enthalpy_kcal_per_mol": 94.7}
{"substituent": "4-pyridyl", "molecule": "CC(=O)CC(CO)c1ccncc1", "product": "[CH2]C(CC(C)=O)c1ccncc1 + [OH]", "bond_dissociation_enthalpy_kcal_per_mol": 95.4}
{"substituent": "methoxy", "molecule": "COC(CO)CC(C)=O", "product": "[CH2]C(CC(C)=O)OC + [OH]", "bond_dissociation_enthalpy_kcal_per_mol": 95.7}
{"substituent": "H", "molecule": "CC(=O)CCCO", "product": "[CH2]CCC(C)=O + [OH]", "bond_dissociation_enthalpy_kcal_per_mol": 95.7}
{"substituent": "2-oxopropyl", "molecule": "CC(=O)CC(CO)CC(C)=O", "product": "[CH2]C(CC(C)=O)CC(C)=O + [OH]", "bond_dissociation_enthalpy_kcal_per_mol": 95.8}
{"substituent": "acetamido", "molecule": "CC(=O)CC(CO)NC(C)=O", "product": "[CH2]C(CC(C)=O)NC(C)=O + [OH]", "bond_dissociation_enthalpy_kcal_per_mol": 96.2}
{"substituent": "nitro", "molecule": "CC(=O)CC(CO)[N+](=O)[O-]", "product": "[CH2]C(CC(C)=O)[N+](=O)[O-] + [OH]", "bond_dissociation_enthalpy_kcal_per_mol": 96.3}
{"substituent": "hydroxy", "molecule": "CC(=O)CC(O)CO", "product": "[CH2]C(O)CC(C)=O + [OH]", "bond_dissociation_enthalpy_kcal_per_mol": 97.1}

Deprotonation enthalpy

{"substituent": "cyano", "molecule": "N#CCC(=O)Nc1cccc(C#N)c1", "product": "N#C[CH-]C(=O)Nc1cccc(C#N)c1", "deprotonation_enthalpy_kcal_per_mol": 329.1}
{"substituent": "methylsulfonyl", "molecule": "CS(=O)(=O)c1cccc(NC(=O)CC#N)c1", "product": "CS(=O)(=O)c1cccc(NC(=O)[CH-]C#N)c1", "deprotonation_enthalpy_kcal_per_mol": 329.6}
{"substituent": "trifluoromethyl", "molecule": "N#CCC(=O)Nc1cccc(C(F)(F)F)c1", "product": "N#C[CH-]C(=O)Nc1cccc(C(F)(F)F)c1", "deprotonation_enthalpy_kcal_per_mol": 331.3}
{"substituent": "fluoro", "molecule": "N#CCC(=O)Nc1cccc(F)c1", "product": "N#C[CH-]C(=O)Nc1cccc(F)c1", "deprotonation_enthalpy_kcal_per_mol": 333.6}
{"substituent": "acetamido", "molecule": "CC(=O)Nc1cccc(NC(=O)CC#N)c1", "product": "CC(=O)Nc1cccc(NC(=O)[CH-]C#N)c1", "deprotonation_enthalpy_kcal_per_mol": 333.7}
{"substituent": "methoxycarbonyl", "molecule": "COC(=O)c1cccc(NC(=O)CC#N)c1", "product": "COC(=O)c1cccc(NC(=O)[CH-]C#N)c1", "deprotonation_enthalpy_kcal_per_mol": 333.7}
{"substituent": "vinyl", "molecule": "C=Cc1cccc(NC(=O)CC#N)c1", "product": "C=Cc1cccc(NC(=O)[CH-]C#N)c1", "deprotonation_enthalpy_kcal_per_mol": 335.8}
{"substituent": "H", "molecule": "N#CCC(=O)Nc1ccccc1", "product": "N#C[CH-]C(=O)Nc1ccccc1", "deprotonation_enthalpy_kcal_per_mol": 336.8}

Proton affinity

{"substituent": "methylsulfonyl", "molecule": "COC(=O)CCC(=O)S(C)(=O)=O", "product": "COC(=[OH+])CCC(=O)S(C)(=O)=O", "proton_affinity_kcal_per_mol": 207.0}
{"substituent": "H", "molecule": "COC(=O)CCC=O", "product": "COC(=[OH+])CCC=O", "proton_affinity_kcal_per_mol": 208.5}
{"substituent": "hydroxy", "molecule": "COC(=O)CCC(=O)O", "product": "COC(=[OH+])CCC(=O)O", "proton_affinity_kcal_per_mol": 210.5}
{"substituent": "oxiranyl", "molecule": "COC(=O)CCC(=O)C1CO1", "product": "COC(=[OH+])CCC(=O)C1CO1", "proton_affinity_kcal_per_mol": 211.0}
{"substituent": "4-nitrophenyl", "molecule": "COC(=O)CCC(=O)c1ccc([N+](=O)[O-])cc1", "product": "COC(=[OH+])CCC(=O)c1ccc([N+](=O)[O-])cc1", "proton_affinity_kcal_per_mol": 211.1}
{"substituent": "methyl", "molecule": "COC(=O)CCC(C)=O", "product": "COC(=[OH+])CCC(C)=O", "proton_affinity_kcal_per_mol": 213.9}